## Computed electron affinities of radicals (gas phase, 298.15 K, ±1.9 kJ/mol)

radical	anion	electron affinity (kJ/mol)
CC[C](C)C(=O)OC	CC[C-](C)C(=O)OC	131.3
[O]CCC1SCCS1	[O-]CCC1SCCS1	204.5
CS[CH]S(N)(=O)=O	CS[CH-]S(N)(=O)=O	213.9
[CH2]C(=O)OCSCCO	[CH2-]C(=O)OCSCCO	222.5
CC(C)(S)C[S]	CC(C)(S)C[S-]	235.6
CC(=O)OCSCC[O]	CC(=O)OCSCC[O-]	236.0
CC(C)([S])CS	CC(C)([S-])CS	242.5
CSC1=N[N]C(C)=C1	CSc1cc(C)[n-]n1	247.1
[NH]C(=O)CN=CCCl	[NH-]C(=O)CN=CCCl	315.1
CSCS([NH])(=O)=O	CSCS([NH-])(=O)=O	337.4
[C]#Cn1ccnn1	[C-]#Cn1ccnn1	352.8